Conformers of COC(=O)[C@H]1CC[C@@H](SC)C1=O, calculated (isolated molecules, atoms numbered as in the SMILES, hydrogens last, from a machine-learned potential, ±0.1 kcal/mol)

conformer,shape,relative energy (kcal/mol)
1,C1-O2-C3-O4 -3°; O2-C3-C5-C6 154°; C7-C8-S9-C10 179°,0.00
2,C1-O2-C3-O4 1°; O2-C3-C5-C6 -64°; C7-C8-S9-C10 175°,0.65
3,C1-O2-C3-O4 1°; O2-C3-C5-C6 85°; C7-C8-S9-C10 166°,0.96
4,C1-O2-C3-O4 -1°; O2-C3-C5-C6 -156°; C7-C8-S9-C10 174°,1.13
5,C1-O2-C3-O4 -3°; O2-C3-C5-C6 151°; C7-C8-S9-C10 73°,1.36